Bond dissociation enthalpies of NCOC(=O)Cc1ccccc1, computed (isolated molecules, 298.15 K, from a machine-learned potential, ±2 kJ/mol):

bond	radicals formed	bond dissociation enthalpy (kJ/mol)
C-N	amino radical ([NH2]) + [CH2]OC(=O)Cc1ccccc1	379
C-O	[CH2]N + [O]C(=O)Cc1ccccc1	364
C-O	NC[O] + O=[C]Cc1ccccc1	415
C-C	NCO[C]=O + benzyl radical ([CH2]c1ccccc1)	332
C-C	[CH2]C(=O)OCN + phenyl radical ([c]1ccccc1)	412
N-H	[NH]COC(=O)Cc1ccccc1 + hydrogen atom ([H])	434
C-H	N[CH]OC(=O)Cc1ccccc1 + hydrogen atom ([H])	406
C-H	NCOC(=O)[CH]c1ccccc1 + hydrogen atom ([H])	347
C-H	NCOC(=O)Cc1[c]cccc1 + hydrogen atom ([H])	472
C-H	NCOC(=O)Cc1c[c]ccc1 + hydrogen atom ([H])	471
C-H	NCOC(=O)Cc1cc[c]cc1 + hydrogen atom ([H])	472